**Computed bond strengths (isolated molecules, 298.15 K, ±0.5 kcal/mol)**

CON1CCC(SC)CC1:

bond	radicals formed	bond dissociation enthalpy (kcal/mol)
C-H	CON1C[CH]C(SC)CC1 + hydrogen atom ([H])	100.6
C-H	[CH2]ON1CCC(SC)CC1 + hydrogen atom ([H])	96.5
C-H	CON1[CH]CC(SC)CC1 + hydrogen atom ([H])	95.0
C-H	[CH2]SC1CCN(OC)CC1 + hydrogen atom ([H])	93.4
C-H	CON1CC[C](SC)CC1 + hydrogen atom ([H])	92.7
C-S	CON1CCC([S])CC1 + methyl radical ([CH3])	73.9
C-S	CON1CC[CH]CC1 + C[S]	72.7
N-O	methoxy radical (C[O]) + CSC1CC[N]CC1	55.9
C-O	methyl radical ([CH3]) + CSC1CCN([O])CC1	54.5

COc1cccc(P(C)C)c1:

bond	radicals formed	bond dissociation enthalpy (kcal/mol)
C-H	COc1[c]ccc(P(C)C)c1 + hydrogen atom ([H])	112.7
C-H	COc1cc[c]c(P(C)C)c1 + hydrogen atom ([H])	112.4
C-H	COc1c[c]cc(P(C)C)c1 + hydrogen atom ([H])	112.0
C-H	COc1[c]c(P(C)C)ccc1 + hydrogen atom ([H])	111.2
C-O	methoxy radical (C[O]) + CP(C)c1c[c]ccc1	101.4
C-H	[CH2]P(C)c1cccc(OC)c1 + hydrogen atom ([H])	97.7
C-H	[CH2]Oc1cccc(P(C)C)c1 + hydrogen atom ([H])	97.7
C-P	COc1c[c]ccc1 + C[P]C	84.9
C-P	COc1cccc([P]C)c1 + methyl radical ([CH3])	69.9
C-O	methyl radical ([CH3]) + CP(C)c1cccc([O])c1	65.4

COCNc1cccc(C#N)c1:

bond	radicals formed	bond dissociation enthalpy (kcal/mol)
C-C	COCNc1c[c]ccc1 + [C]#N	134.1
C-H	COCNc1cc[c]c(C#N)c1 + hydrogen atom ([H])	115.5
C-H	COCNc1[c]c(C#N)ccc1 + hydrogen atom ([H])	114.9
C-H	COCNc1[c]ccc(C#N)c1 + hydrogen atom ([H])	113.5
C-H	COCNc1c[c]cc(C#N)c1 + hydrogen atom ([H])	113.1
C-N	COC[NH] + N#Cc1c[c]ccc1	103.0
C-H	[CH2]OCNc1cccc(C#N)c1 + hydrogen atom ([H])	96.9
C-H	CO[CH]Nc1cccc(C#N)c1 + hydrogen atom ([H])	93.7
N-H	COC[N]c1cccc(C#N)c1 + hydrogen atom ([H])	92.2
C-O	methyl radical ([CH3]) + N#Cc1cccc(NC[O])c1	85.1
C-O	methoxy radical (C[O]) + [CH2]Nc1cccc(C#N)c1	81.3
C-N	[CH2]OC + N#Cc1cccc([NH])c1	76.2

O=Cc1cc(Cc2ccccc2)n[nH]1:

bond	radicals formed	bond dissociation enthalpy (kcal/mol)
C-H	O=Cc1[c]c(Cc2ccccc2)n[nH]1 + hydrogen atom ([H])	121.0
C-H	O=Cc1cc(Cc2cc[c]cc2)n[nH]1 + hydrogen atom ([H])	113.0
C-H	O=Cc1cc(Cc2[c]cccc2)n[nH]1 + hydrogen atom ([H])	113.0
C-H	O=Cc1cc(Cc2c[c]ccc2)n[nH]1 + hydrogen atom ([H])	112.6
N-H	O=CC1=CC(Cc2ccccc2)=N[N]1 + hydrogen atom ([H])	108.1
C-C	formyl radical ([CH]=O) + [c]1cc(Cc2ccccc2)n[nH]1	106.3
C-C	O=Cc1c[c]n[nH]1 + benzyl radical ([CH2]c1ccccc1)	97.7
C-C	[CH2]c1cc(C=O)[nH]n1 + phenyl radical ([c]1ccccc1)	93.2
C-H	O=[C]c1cc(Cc2ccccc2)n[nH]1 + hydrogen atom ([H])	92.3
C-H	O=Cc1cc([CH]c2ccccc2)n[nH]1 + hydrogen atom ([H])	82.3

CP(C)C1C=CC=CC1=O:

bond	radicals formed	bond dissociation enthalpy (kcal/mol)
C-H	CP(C)C1C=CC=[C]C1=O + hydrogen atom ([H])	113.6
C-H	CP(C)C1C=[C]C=CC1=O + hydrogen atom ([H])	112.7
C-H	CP(C)C1[C]=CC=CC1=O + hydrogen atom ([H])	110.9
C-H	CP(C)C1C=C[C]=CC1=O + hydrogen atom ([H])	110.1
C-H	[CH2]P(C)C1C=CC=CC1=O + hydrogen atom ([H])	97.4
C-P	methyl radical ([CH3]) + C[P]C1C=CC=CC1=O	74.6
C-H	CP(C)[C]1C=CC=CC1=O + hydrogen atom ([H])	70.0
C-P	C[P]C + O=C1[CH]C=CC=C1	45.1

CCC(=O)CC(C)(C)C:

bond	radicals formed	bond dissociation enthalpy (kcal/mol)
C-H	[CH2]C(C)(C)CC(=O)CC + hydrogen atom ([H])	102.3
C-H	[CH2]CC(=O)CC(C)(C)C + hydrogen atom ([H])	101.6
C-H	CCC(=O)[CH]C(C)(C)C + hydrogen atom ([H])	92.4
C-H	C[CH]C(=O)CC(C)(C)C + hydrogen atom ([H])	90.9
C-C	CCC(=O)C[C](C)C + methyl radical ([CH3])	86.1
C-C	methyl radical ([CH3]) + [CH2]C(=O)CC(C)(C)C	84.2
C-C	CC[C]=O + [CH2]C(C)(C)C	83.3
C-C	ethyl radical ([CH2]C) + CC(C)(C)C[C]=O	82.4
C-C	[CH2]C(=O)CC + tert-butyl radical (C[C](C)C)	80.3

Nc1cc(S)cc(CO)n1:

bond	radicals formed	bond dissociation enthalpy (kcal/mol)
C-H	Nc1cc(S)[c]c(CO)n1 + hydrogen atom ([H])	114.9
C-H	Nc1[c]c(S)cc(CO)n1 + hydrogen atom ([H])	114.3
C-N	amino radical ([NH2]) + OCc1cc(S)c[c]n1	106.3
O-H	Nc1cc(S)cc(C[O])n1 + hydrogen atom ([H])	106.0
C-C	Nc1cc(S)c[c]n1 + [CH2]O	97.8
N-H	[NH]c1cc(S)cc(CO)n1 + hydrogen atom ([H])	95.3
C-S	Nc1c[c]cc(CO)n1 + sulfanyl radical ([SH])	88.3
S-H	Nc1cc([S])cc(CO)n1 + hydrogen atom ([H])	84.5
C-O	[CH2]c1cc(S)cc(N)n1 + hydroxyl radical ([OH])	84.4
C-H	Nc1cc(S)cc([CH]O)n1 + hydrogen atom ([H])	79.6